Calculated electron affinities of radicals (isolated molecules, 298.15 K, machine-learned potential, ±2 kJ/mol)

| radical | anion | electron affinity (kJ/mol) |
| --- | --- | --- |
| N[C](F)C(=O)OCC=O | N[C-](F)C(=O)OCC=O | 150 |
| NC(F)C(=O)O[CH]C=O | NC(F)C(=O)O[CH-]C=O | 217 |